Conformers (calculated, isolated molecules, atoms numbered as in the SMILES, hydrogens last, machine-learned potential, ±0.4 kJ/mol)

c1ccc(CCCOc2ccccc2)cc1

| conformer | shape | relative energy (kJ/mol) |
| --- | --- | --- |
| 1 | C3-C4-C5-C6 -82°; C4-C5-C6-C7 -58°; C5-C6-C7-O8 -59°; C6-C7-O8-C9 175°; C7-O8-C9-C10 -179° | 0.0 |
| 2 | C3-C4-C5-C6 -83°; C4-C5-C6-C7 -57°; C5-C6-C7-O8 -58°; C6-C7-O8-C9 173°; C7-O8-C9-C10 4° | 0.0 |
| 3 | C3-C4-C5-C6 -85°; C4-C5-C6-C7 -178°; C5-C6-C7-O8 -62°; C6-C7-O8-C9 179°; C7-O8-C9-C10 1° | 4.8 |

COC(=O)C1(C(C)(F)F)CCSCC1

| conformer | shape | relative energy (kJ/mol) |
| --- | --- | --- |
| 1 | C1-O2-C3-O4 -2°; O2-C3-C5-C6 -102°; C3-C5-C6-C7 -68°; C3 on C5 equatorial; C6 on C5 axial | 0.0 |
| 2 | C1-O2-C3-O4 1°; O2-C3-C5-C6 73°; C3-C5-C6-C7 46°; C3 on C5 equatorial; C6 on C5 axial | 2.2 |
| 3 | C1-O2-C3-O4 -2°; O2-C3-C5-C6 -69°; C3-C5-C6-C7 78°; C3 on C5 equatorial; C6 on C5 axial | 3.1 |
| 4 | C1-O2-C3-O4 2°; O2-C3-C5-C6 96°; C3-C5-C6-C7 67° | 4.6 |
| 5 | C1-O2-C3-O4 1°; O2-C3-C5-C6 86°; C3-C5-C6-C7 48° | 9.3 |

C=C/C(Cc1ccco1)=N/O

| conformer | shape | relative energy (kJ/mol) |
| --- | --- | --- |
| 1 | C1-C2-C3-C4 -4°; C2-C3-C4-C5 90°; C3-C4-C5-C6 93°; C3-N10-O11-H20 -179° | 0.0 |
| 2 | C1-C2-C3-C4 4°; C2-C3-C4-C5 -81°; C3-C4-C5-C6 -46°; C3-N10-O11-H20 178° | 1.0 |
| 3 | C1-C2-C3-C4 1°; C2-C3-C4-C5 -75°; C3-C4-C5-C6 128°; C3-N10-O11-H20 180° | 2.6 |
| 4 | C1-C2-C3-C4 0°; C2-C3-C4-C5 -90°; C3-C4-C5-C6 70°; C3-N10-O11-H20 180° | 5.9 |

CC(=O)NC(=C=O)CP(C)C

| conformer | shape | relative energy (kJ/mol) |
| --- | --- | --- |
| 1 | C1-C2-N4-C5 177°; C2-N4-C5-C6 1°; N4-C5-C8-P9 56°; C5-C8-P9-C10 175° | 0.0 |
| 2 | C1-C2-N4-C5 180°; C2-N4-C5-C6 0°; N4-C5-C8-P9 -85°; C5-C8-P9-C10 -55° | 6.3 |
| 3 | C1-C2-N4-C5 179°; C2-N4-C5-C6 1°; N4-C5-C8-P9 -76°; C5-C8-P9-C10 73° | 11.6 |
| 4 | C1-C2-N4-C5 -10°; C2-N4-C5-C6 91°; N4-C5-C8-P9 -69°; C5-C8-P9-C10 180° | 13.2 |

Clc1ccc(/C=C/C=C/C=C/c2ccco2)cc1

| conformer | shape | relative energy (kJ/mol) |
| --- | --- | --- |
| 1 | C4-C5-C6-C7 180°; C6-C7-C8-C9 180°; C8-C9-C10-C11 180°; C10-C11-C12-C13 -180° | 0.0 |
| 2 | C4-C5-C6-C7 176°; C6-C7-C8-C9 179°; C8-C9-C10-C11 -180°; C10-C11-C12-C13 0° | 5.2 |
| 3 | C4-C5-C6-C7 175°; C6-C7-C8-C9 179°; C8-C9-C10-C11 -23°; C10-C11-C12-C13 177° | 13.8 |

Clc1ccc(/C=C/C=C\C=C/c2ccco2)cc1

| conformer | shape | relative energy (kJ/mol) |
| --- | --- | --- |
| 1 | C4-C5-C6-C7 -177°; C6-C7-C8-C9 -179°; C8-C9-C10-C11 180°; C10-C11-C12-C13 179° | 0.0 |
| 2 | C4-C5-C6-C7 -16°; C6-C7-C8-C9 -37°; C8-C9-C10-C11 172°; C10-C11-C12-C13 179° | 13.6 |
| 3 | C4-C5-C6-C7 166°; C6-C7-C8-C9 -36°; C8-C9-C10-C11 170°; C10-C11-C12-C13 177° | 13.6 |